Reaction enthalpies from bond strengths, computed (isolated molecules, 298.15 K, bond dissociation enthalpies in kcal/mol, machine-learned potential, ±0.5 kcal/mol):

CC1CCC(S)C1 + C (methane) → CC (ethane) + SC1CCCC1 (mercaptocyclopentane); broken C-C in CC1CCC(S)C1 86.3, C-H in C (methane) 104.7; formed C-C in CC (ethane) 90.0, C-H in SC1CCCC1 (mercaptocyclopentane) 96.3; ΔH 191.0 - 186.3 = 4.7 kcal/mol

COc1cccc(C(=O)CC#N)c1 + S (hydrogen sulfide) → COc1cccc(C(=O)CS)c1 + C#N (hydrogen cyanide); broken C-C in COc1cccc(C(=O)CC#N)c1 111.9, S-H in S (hydrogen sulfide) 90.9; formed C-S in COc1cccc(C(=O)CS)c1 68.0, C-H in C#N (hydrogen cyanide) 126.3; ΔH 202.8 - 194.3 = 8.5 kcal/mol

Cc1ccc(C#N)nc1 + O (water) → CO (methanol) + N#Cc1ccccn1 (2-cyanopyridine); broken C-C in Cc1ccc(C#N)nc1 105.2, O-H in O (water) 118.6; formed C-O in CO (methanol) 91.8, C-H in N#Cc1ccccn1 (2-cyanopyridine) 113.9; ΔH 223.8 - 205.7 = 18.1 kcal/mol

Sc1ccc[nH]1 + Cl (hydrogen chloride) → Sc1[nH]ccc1Cl + [H][H] (hydrogen); broken C-H in Sc1ccc[nH]1 119.9, Cl-H in Cl (hydrogen chloride) 103.0; formed C-Cl in Sc1[nH]ccc1Cl 101.8, H-H in [H][H] (hydrogen) 104.1; ΔH 222.9 - 205.9 = 17.0 kcal/mol

N#CC(O)CC=O + ClCl (chlorine) → N#CC(O)CC(=O)Cl + Cl (hydrogen chloride); broken C-H in N#CC(O)CC=O 90.8, Cl-Cl in ClCl (chlorine) 57.8; formed C-Cl in N#CC(O)CC(=O)Cl 84.3, H-Cl in Cl (hydrogen chloride) 103.0; ΔH 148.6 - 187.3 = -38.7 kcal/mol

N=C(O)CN + Cl (hydrogen chloride) → NCl + CC(=N)O; broken N-C in N=C(O)CN 80.2, Cl-H in Cl (hydrogen chloride) 103.0; formed N-Cl in NCl 61.3, C-H in CC(=N)O 95.9; ΔH 183.2 - 157.2 = 26.0 kcal/mol